Electron affinities of radicals (computed, gas phase, 298.15 K, machine-learned potential, ±0.5 kcal/mol)

radical: anion | electron affinity (kcal/mol)
N#C[C]1CC(F)CCS1: N#C[C-]1CC(F)CCS1 | 45.3